Conformers, calculated (gas phase, atoms numbered as in the SMILES, hydrogens last, machine-learned potential, ±0.004 eV)

FC/C=C/[C@@H]1C[C@H]1c1ccco1

conformer: shape | relative energy (eV)
- 1: F1-C2-C3-C4 -119°; C3-C4-C5-C6 -148°; C6-C7-C8-C9 -17° | 0.000
- 2: F1-C2-C3-C4 -120°; C3-C4-C5-C6 -19°; C6-C7-C8-C9 -18° | 0.042
- 3: F1-C2-C3-C4 121°; C3-C4-C5-C6 -7°; C6-C7-C8-C9 -16° | 0.045
- 4: F1-C2-C3-C4 120°; C3-C4-C5-C6 95°; C6-C7-C8-C9 -18° | 0.056

FC/C=C\[C@@H]1C[C@H]1c1ccco1

- 1: F1-C2-C3-C4 -116°; C3-C4-C5-C6 124°; C6-C7-C8-C9 -149° | 0.000
- 2: F1-C2-C3-C4 109°; C3-C4-C5-C6 -46°; C6-C7-C8-C9 -149° | 0.023
- 3: F1-C2-C3-C4 133°; C3-C4-C5-C6 138°; C6-C7-C8-C9 -18° | 0.048
- 4: F1-C2-C3-C4 121°; C3-C4-C5-C6 -54°; C6-C7-C8-C9 -16° | 0.049